C56 fullerenes with a closed shell (from a machine-learned potential, ±0.17 eV), calculated

cage         pairs of pentagons that share an edge  roundness (shortest over longest axis)  energy above the lowest C56 cage with a closed shell (eV)
C56 no. 542  7                                      0.78                                    2.71
C56 no. 503  7                                      0.77                                    3.11
C56 no. 487  7                                      0.76                                    3.57
C56 no. 408  9                                      0.74                                    5.12

---

C60 fullerenes with a closed shell (from a machine-learned potential, ±0.17 eV)

C60 no. 1526: pairs of pentagons that share an edge 6; roundness (shortest over longest axis) 0.80; energy above the lowest C60 cage with a closed shell 5.88 eV. C60 no. 1138: pairs of pentagons that share an edge 6; roundness (shortest over longest axis) 0.72; energy above the lowest C60 cage with a closed shell 6.02 eV. C60 no. 1120: pairs of pentagons that share an edge 6; roundness (shortest over longest axis) 0.71; energy above the lowest C60 cage with a closed shell 6.07 eV. C60 no. 1765: pairs of pentagons that share an edge 7; roundness (shortest over longest axis) 0.93; energy above the lowest C60 cage with a closed shell 6.42 eV. C60 no. 839: pairs of pentagons that share an edge 7; roundness (shortest over longest axis) 0.83; energy above the lowest C60 cage with a closed shell 6.69 eV. C60 no. 1119: pairs of pentagons that share an edge 7; roundness (shortest over longest axis) 0.70; energy above the lowest C60 cage with a closed shell 7.10 eV. C60 no. 1091: pairs of pentagons that share an edge 8; roundness (shortest over longest axis) 0.77; energy above the lowest C60 cage with a closed shell 7.15 eV. C60 no. 1212: pairs of pentagons that share an edge 7; roundness (shortest over longest axis) 0.69; energy above the lowest C60 cage with a closed shell 7.39 eV. C60 no. 1040: pairs of pentagons that share an edge 8; roundness (shortest over longest axis) 0.79; energy above the lowest C60 cage with a closed shell 7.46 eV. C60 no. 594: pairs of pentagons that share an edge 8; roundness (shortest over longest axis) 0.66; energy above the lowest C60 cage with a closed shell 7.66 eV. C60 no. 1053: pairs of pentagons that share an edge 8; roundness (shortest over longest axis) 0.69; energy above the lowest C60 cage with a closed shell 8.16 eV. C60 no. 1106: pairs of pentagons that share an edge 8; roundness (shortest over longest axis) 0.63; energy above the lowest C60 cage with a closed shell 8.29 eV. C60 no. 1102: pairs of pentagons that share an edge 9; roundness (shortest over longest axis) 0.75; energy above the lowest C60 cage with a closed shell 8.70 eV. C60 no. 454: pairs of pentagons that share an edge 9; roundness (shortest over longest axis) 0.64; energy above the lowest C60 cage with a closed shell 8.98 eV. C60 no. 1274: pairs of pentagons that share an edge 8; roundness (shortest over longest axis) 0.65; energy above the lowest C60 cage with a closed shell 9.64 eV. C60 no. 377: pairs of pentagons that share an edge 10; roundness (shortest over longest axis) 0.61; energy above the lowest C60 cage with a closed shell 9.76 eV. C60 no. 289: pairs of pentagons that share an edge 10; roundness (shortest over longest axis) 0.55; energy above the lowest C60 cage with a closed shell 10.52 eV. C60 no. 171: pairs of pentagons that share an edge 11; roundness (shortest over longest axis) 0.63; energy above the lowest C60 cage with a closed shell 10.54 eV. C60 no. 515: pairs of pentagons that share an edge 10; roundness (shortest over longest axis) 0.61; energy above the lowest C60 cage with a closed shell 10.67 eV. C60 no. 103: pairs of pentagons that share an edge 11; roundness (shortest over longest axis) 0.57; energy above the lowest C60 cage with a closed shell 11.70 eV.

---

C60 fullerenes with a closed shell (from a machine-learned potential, ±17 kJ/mol)

- C60 no. 169: pairs of pentagons that share an edge 9, roundness (shortest over longest axis) 0.64, energy above the lowest C60 cage with a closed shell 813 kJ/mol
- C60 no. 1137: pairs of pentagons that share an edge 9, roundness (shortest over longest axis) 0.62, energy above the lowest C60 cage with a closed shell 983 kJ/mol
- C60 no. 102: pairs of pentagons that share an edge 10, roundness (shortest over longest axis) 0.58, energy above the lowest C60 cage with a closed shell 985 kJ/mol
- C60 no. 60: pairs of pentagons that share an edge 11, roundness (shortest over longest axis) 0.54, energy above the lowest C60 cage with a closed shell 1171 kJ/mol

---

Isomers of C58 with a closed shell (from a machine-learned potential, ±17 kJ/mol)

C58 no. 947: pairs of pentagons that share an edge 7; roundness (shortest over longest axis) 0.84; energy above the lowest C58 cage with a closed shell 248 kJ/mol. C58 no. 1092: pairs of pentagons that share an edge 7; roundness (shortest over longest axis) 0.75; energy above the lowest C58 cage with a closed shell 317 kJ/mol. C58 no. 487: pairs of pentagons that share an edge 8; roundness (shortest over longest axis) 0.73; energy above the lowest C58 cage with a closed shell 355 kJ/mol. C58 no. 269: pairs of pentagons that share an edge 8; roundness (shortest over longest axis) 0.69; energy above the lowest C58 cage with a closed shell 366 kJ/mol. C58 no. 125: pairs of pentagons that share an edge 9; roundness (shortest over longest axis) 0.66; energy above the lowest C58 cage with a closed shell 413 kJ/mol. C58 no. 431: pairs of pentagons that share an edge 10; roundness (shortest over longest axis) 0.72; energy above the lowest C58 cage with a closed shell 464 kJ/mol. C58 no. 254: pairs of pentagons that share an edge 9; roundness (shortest over longest axis) 0.61; energy above the lowest C58 cage with a closed shell 506 kJ/mol. C58 no. 29: pairs of pentagons that share an edge 12; roundness (shortest over longest axis) 0.54; energy above the lowest C58 cage with a closed shell 819 kJ/mol.